Reaction enthalpies from bond strengths (calculated, gas phase, 298.15 K, bond dissociation enthalpies in kcal/mol, machine-learned potential, ±0.5 kcal/mol):

N#Cc1cc(CO)n[nH]1 + Cl (hydrogen chloride) → OCc1cc(Cl)[nH]n1 + C#N (hydrogen cyanide): ΔH 13.6 kcal/mol
  broken: C-C in N#Cc1cc(CO)n[nH]1 137.3, Cl-H in Cl (hydrogen chloride) 103.0
  formed: C-Cl in OCc1cc(Cl)[nH]n1 100.4, C-H in C#N (hydrogen cyanide) 126.3

N#Cc1cc(F)n[nH]1 + [H][H] (hydrogen) → N#Cc1ccn[nH]1 + F (hydrogen fluoride): ΔH -21.5 kcal/mol
  broken: C-F in N#Cc1cc(F)n[nH]1 129.1, H-H in [H][H] (hydrogen) 104.1
  formed: C-H in N#Cc1ccn[nH]1 118.4, F-H in F (hydrogen fluoride) 136.3

N#Cc1cc([N+](=O)[O-])[nH]n1 + O (water) → N#Cc1cc(O)[nH]n1 + O=[NH+][O-]: ΔH 5.6 kcal/mol
  broken: C-N in N#Cc1cc([N+](=O)[O-])[nH]n1 74.0, O-H in O (water) 118.6
  formed: C-O in N#Cc1cc(O)[nH]n1 116.6, N-H in O=[NH+][O-] 70.4

N#Cc1ccc(-c2ccn[nH]2)cc1 + N (ammonia) → N#Cc1ccc(N)cc1 + c1cn[nH]c1: ΔH 7.0 kcal/mol
  broken: C-C in N#Cc1ccc(-c2ccn[nH]2)cc1 125.6, N-H in N (ammonia) 107.2
  formed: C-N in N#Cc1ccc(N)cc1 106.1, C-H in c1cn[nH]c1 119.7